Tautomers, calculated (gas phase, 298.15 K, ±1.2 to 3 kJ/mol)

tautomer A: tautomer B; ΔH (A to B) (kJ/mol); ΔG (A to B) (kJ/mol)
FCC(S)=Cc1ccc(Cl)cc1: FCC(=S)Cc1ccc(Cl)cc1; 7; 6
FC=C(S)Cc1ccc(Cl)cc1: FCC(=S)Cc1ccc(Cl)cc1; 0; 0
N#CC(=S)CC=C(O)O: N#CC(=S)CCC(=O)O; -100; -101
N#CC(S)=CC=C(O)O: N#CC(=S)CCC(=O)O; -65; -62
N#CC(S)=CCC(=O)O: N#CC(=S)CCC(=O)O; 4; 8
N#CCC(S)=CC1CO1: N#CCC(=S)CC1CO1; -1; 2
N#CC=C(S)CC1CO1: N#CCC(=S)CC1CO1; 17; 17
NC(=O)C(S)=CC(F)(F)F: NC(=O)C(=S)CC(F)(F)F; -11; -12
N=C(O)C(=S)CC(F)(F)F: NC(=O)C(=S)CC(F)(F)F; -57; -59
N=C(O)C(S)=CC(F)(F)F: NC(=O)C(=S)CC(F)(F)F; -65; -66
NC(=O)C(S)=COC(F)(F)F: NC(=O)C(=S)COC(F)(F)F; 9; 11
N=C(O)C(=S)COC(F)(F)F: NC(=O)C(=S)COC(F)(F)F; -45; -47
N=C(O)C(S)=COC(F)(F)F: NC(=O)C(=S)COC(F)(F)F; -40; -39
N=C(O)C=C(S)C(=O)O: NC(=O)CC(=S)C(=O)O; -40; -39
NC(=O)C=C(S)C(=O)O: NC(=O)CC(=S)C(=O)O; 17; 19
NC(O)=CC(=S)C(=O)O: NC(=O)CC(=S)C(=O)O; 10; 8
N=C(O)CC(=S)C(=O)O: NC(=O)CC(=S)C(=O)O; -58; -58
NC(=O)C=C(S)Oc1ccccc1: NC(=O)CC(=S)Oc1ccccc1; -20; -20
N=C(O)C=C(S)Oc1ccccc1: NC(=O)CC(=S)Oc1ccccc1; -89; -89
N=C(O)CC(=S)Oc1ccccc1: NC(=O)CC(=S)Oc1ccccc1; -52; -53
NC(O)=CC(=S)Oc1ccccc1: NC(=O)CC(=S)Oc1ccccc1; -12; -15
NC(O)=CC(=S)c1ccccc1: NC(=O)CC(=S)c1ccccc1; -6; -6
N=C(O)C=C(S)c1ccccc1: NC(=O)CC(=S)c1ccccc1; -52; -53
N=C(O)CC(=S)c1ccccc1: NC(=O)CC(=S)c1ccccc1; -56; -57
NC(=O)C=C(S)c1ccccc1: NC(=O)CC(=S)c1ccccc1; 7; 9
NC(=O)C=CS: NC(=O)CC=S; 25; 23
NC(O)=CC=S: NC(=O)CC=S; 8; 3
N=C(O)CC=S: NC(=O)CC=S; -50; -51
N=C(O)C=CS: NC(=O)CC=S; -31; -34
N=C(S)CCO: NC(=S)CCO; -34; -33
NC(S)=CCO: NC(=S)CCO; -65; -63
N=C(S)COc1ccccc1: NC(=S)COc1ccccc1; -43; -42
NC(S)=COc1ccccc1: NC(=S)COc1ccccc1; -60; -56
N=C(S)Cc1ccc(C(F)(F)F)cc1: NC(=S)Cc1ccc(C(F)(F)F)cc1; -35; -34
NC(S)=Cc1ccc(C(F)(F)F)cc1: NC(=S)Cc1ccc(C(F)(F)F)cc1; -46; -45